## Bonds broken and formed (calculated, isolated molecules, 298.15 K, bond dissociation enthalpies in kJ/mol, ±3 kJ/mol)

CC(C)(C)[SiH2]OCc1ccncc1 + BrBr (bromine) -> Brc1ccncc1 + CC(C)(C)[SiH2]OCBr: ΔH -17.5 kJ/mol
  broken: C-C in CC(C)(C)[SiH2]OCc1ccncc1 416.6, Br-Br in BrBr (bromine) 192.5
  formed: C-Br in Brc1ccncc1 339.1, C-Br in CC(C)(C)[SiH2]OCBr 287.5